**Proton affinities, calculated (isolated molecules, 298.15 K, ±0.6 kcal/mol)**

**N#Cc1ccc2cccc(C(F)(F)F)c2c1**

ion formed	atom	proton affinity (kcal/mol)
[NH+]#Cc1ccc2cccc(C(F)(F)F)c2c1	N	194.9

**N#Cc1ccc2cccc(C(N)=O)c2c1**

ion formed	atom	proton affinity (kcal/mol)
N#Cc1ccc2cccc(C(N)=[OH+])c2c1	O	208.6
[NH+]#Cc1ccc2cccc(C(N)=O)c2c1	N	200.2

**N#Cc1ccc2cccc(C=O)c2c1**

ion formed	atom	proton affinity (kcal/mol)
N#Cc1ccc2cccc(C=[OH+])c2c1	O	198.3
[NH+]#Cc1ccc2cccc(C=O)c2c1	N	197.7

**N#Cc1ccc2cccc(CN)c2c1**

ion formed	atom	proton affinity (kcal/mol)
N#Cc1ccc2cccc(C[NH3+])c2c1	N	216.3
[NH+]#Cc1ccc2cccc(CN)c2c1	N	201.4

**N#Cc1ccc2cccc(S)c2c1**

ion formed	atom	proton affinity (kcal/mol)
[NH+]#Cc1ccc2cccc(S)c2c1	N	197.0
N#Cc1ccc2cccc([SH2+])c2c1	S	185.5

**N#Cc1ccc2cccc([N+](=O)[O-])c2c1**

ion formed	atom	proton affinity (kcal/mol)
[NH+]#Cc1ccc2cccc([N+](=O)[O-])c2c1	N	193.6

**N#Cc1ccc2ccccc2c1**

ion formed	atom	proton affinity (kcal/mol)
[NH+]#Cc1ccc2ccccc2c1	N	197.7

**N#Cc1cccc2ccc(-c3ccccc3)cc12**

ion formed	atom	proton affinity (kcal/mol)
[NH+]#Cc1cccc2ccc(-c3ccccc3)cc12	N	199.1

**N#Cc1cccc2ccc(Br)cc12**

ion formed	atom	proton affinity (kcal/mol)
[NH+]#Cc1cccc2ccc(Br)cc12	N	195.4

**N#Cc1cccc2ccc(C=O)cc12**

ion formed	atom	proton affinity (kcal/mol)
N#Cc1cccc2ccc(C=[OH+])cc12	O	199.3
[NH+]#Cc1cccc2ccc(C=O)cc12	N	193.9

**N#Cc1cccc2ccc(CO)cc12**

ion formed	atom	proton affinity (kcal/mol)
[NH+]#Cc1cccc2ccc(CO)cc12	N	200.3
N#Cc1cccc2ccc(C[OH2+])cc12	O	188.7

**N#Cc1cccc2ccc(F)cc12**

ion formed	atom	proton affinity (kcal/mol)
[NH+]#Cc1cccc2ccc(F)cc12	N	195.4